Computed vibrations (isolated molecules, harmonic):

C[C@H](CCO)CCc1ccccc1, C12H18O:

Frequencies (harmonic, cm-1): 24, 42, 62, 73, 133, 168, 198, 228, 253, 293, 307, 353, 378, 396, 414, 460, 506, 514, 585, 628, 714, 749, 769, 786, 846, 863, 877, 905, 936, 963, 984, 991, 1003, 1007, 1018, 1030, 1050, 1086, 1100, 1118, 1136, 1158, 1173, 1190, 1201, 1223, 1232, 1244, 1285, 1327, 1339, 1342, 1361, 1373, 1390, 1397, 1407, 1415, 1428, 1476, 1485, 1487, 1501, 1506, 1508, 1522, 1534, 1631, 1653, 3004, 3014, 3019, 3023, 3030, 3045, 3059, 3081, 3095, 3101, 3104, 3113, 3165, 3172, 3184, 3193, 3206, 3834
Zero-point energy: 7.512 eV
Entropy at 298.15 K (vibrations below 60 cm^-1 counted as 60): 479.7 J/(mol K)
Rotational constants (GHz): 1.146, 0.524, 0.426

C(=N/[C@H]1CS[C@H]2CCCCC[C@@H]2C1)/c1nccs1, C14H20N2S2:

Frequencies (harmonic, cm-1): 23, 30, 50, 93, 107, 130, 164, 179, 212, 225, 251, 261, 293, 317, 344, 353, 388, 412, 421, 478, 495, 512, 528, 542, 576, 612, 653, 744, 755, 770, 778, 783, 826, 840, 846, 868, 880, 898, 910, 912, 922, 929, 962, 988, 1001, 1028, 1050, 1055, 1081, 1089, 1096, 1119, 1122, 1135, 1150, 1173, 1190, 1215, 1219, 1245, 1252, 1259, 1280, 1284, 1313, 1318, 1339, 1355, 1364, 1367, 1374, 1383, 1390, 1395, 1403, 1405, 1413, 1432, 1443, 1484, 1486, 1488, 1492, 1495, 1501, 1507, 1528, 1671, 3011, 3014, 3016, 3019, 3024, 3025, 3030, 3033, 3054, 3060, 3063, 3065, 3066, 3070, 3074, 3085, 3100, 3117, 3229, 3264
Zero-point energy: 8.807 eV
Entropy at 298.15 K (vibrations below 60 cm^-1 counted as 60): 540.0 J/(mol K)
Rotational constants (GHz): 0.558, 0.202, 0.172